Conformers, calculated (isolated molecules, atoms numbered as in the SMILES, hydrogens last, ±0.1 kcal/mol):

C=CN[C@@H](C=C)Oc1ccccc1

conformer	shape	ΔE (kcal/mol)
1	C1-C2-N3-C4 -8°; C2-N3-C4-C5 171°; N3-C4-C5-C6 121°; N3-C4-O7-C8 144°; C4-O7-C8-C9 25°	0.00
2	C1-C2-N3-C4 150°; C2-N3-C4-C5 173°; N3-C4-C5-C6 120°; N3-C4-O7-C8 148°; C4-O7-C8-C9 -160°	0.50
3	C1-C2-N3-C4 -148°; C2-N3-C4-C5 -61°; N3-C4-C5-C6 129°; N3-C4-O7-C8 66°; C4-O7-C8-C9 16°	1.28
4	C1-C2-N3-C4 2°; C2-N3-C4-C5 91°; N3-C4-C5-C6 -12°; N3-C4-O7-C8 73°; C4-O7-C8-C9 175°	1.46
5	C1-C2-N3-C4 -149°; C2-N3-C4-C5 -59°; N3-C4-C5-C6 123°; N3-C4-O7-C8 148°; C4-O7-C8-C9 18°	1.47

C=CC[C@@H](C#N)c1ccc(Cl)cc1

conformer	shape	ΔE (kcal/mol)
1	C1-C2-C3-C4 116°; C2-C3-C4-C5 59°; C3-C4-C7-C8 84°	0.00
2	C1-C2-C3-C4 -112°; C2-C3-C4-C5 -60°; C3-C4-C7-C8 80°	0.07
3	C1-C2-C3-C4 -114°; C2-C3-C4-C5 176°; C3-C4-C7-C8 99°	0.24
4	C1-C2-C3-C4 109°; C2-C3-C4-C5 -66°; C3-C4-C7-C8 79°	0.31
5	C1-C2-C3-C4 -115°; C2-C3-C4-C5 62°; C3-C4-C7-C8 -94°	0.39

CC(=O)[C@@H]1N[C@@H]1B(O)O

conformer	shape	ΔE (kcal/mol)
1	C1-C2-C4-N5 -163°; N5-C6-B7-O8 40°; C6-B7-O8-H16 -5°; C6-B7-O9-H17 -178°; hydrogen bond N5-H···O3 2.26 Å	0.00
2	C1-C2-C4-N5 -144°; N5-C6-B7-O8 33°; C6-B7-O8-H16 -179°; C6-B7-O9-H17 7°	1.13
3	C1-C2-C4-N5 -151°; N5-C6-B7-O8 37°; C6-B7-O8-H16 -177°; C6-B7-O9-H17 -178°	2.50